**Calculated isomers (gas phase, 298.15 K)**

C8H11ClO3 (±0.01 eV)

isomer,relative enthalpy (eV)
C=C[C@@H](CCl)OC(=O)C[C@H]1CO1,0.010
C=C[C@@H](CCl)OC(=O)C[C@@H]1CO1,0.000

C8H16N2O2Si (±0.01 eV)

isomer,relative enthalpy (eV)
C=C[C@@H](N/C=C\[Si](C)(C)C)[N+](=O)[O-],0.058
C=C[C@@H](N/C=C/[Si](C)(C)C)[N+](=O)[O-],0.000

C9H5N3O (±0.02 eV)

isomer,relative enthalpy (eV)
c1ccc2c(c1)nnc1cnoc12,2.212
c1cnc2ccc3nonc3c2c1,2.097
c1ncc2cc3cocc3nc2n1,1.349
N#Cc1nc2ccc(C=O)cc2[nH]1,0.223
N#Cc1ccc2nc(C=O)[nH]c2c1,0.000

C8H14O4 (±0.02 eV)

isomer,relative enthalpy (eV)
C=CC[C@@](O)(CC(=O)OC)OC,1.355
C=C(C)C[C@@](O)(CC(=O)O)OC,0.820
O=C(O)CCC(O)(O)C1CCC1,0.557
COC(=O)CC[C@@H](C)C(=O)OC,0.260
COC(=O)CC[C@@H](C)OC(C)=O,0.000

C13H14FNO2 (±0.012 eV)

isomer,relative enthalpy (eV)
O=C(CC1CCC1)O/N=C\c1ccc(F)cc1,0.088
O=C(CC1CCC1)O/N=C/c1ccc(F)cc1,0.000

C4H4N2O (±0.007 eV)

isomer,relative enthalpy (eV)
N#C[C@@H]1N[C@@H]1C=O,0.047
N#C[C@@H]1N[C@H]1C=O,0.000